## Conformers (calculated, isolated molecules, atoms numbered as in the SMILES, hydrogens last, ±0.4 kJ/mol)

### CC(=O)NC1=CCC[C@@H]1S

conformer	shape	relative energy (kJ/mol)
1	C1-C2-N4-C5 179°; C2-N4-C5-C6 -3°; C8-C9-S10-H21 -69°	0.00
2	C1-C2-N4-C5 179°; C2-N4-C5-C6 -3°; C8-C9-S10-H21 78°	3.39
3	C1-C2-N4-C5 178°; C2-N4-C5-C6 -173°; C8-C9-S10-H21 169°	4.91
4	C1-C2-N4-C5 -179°; C2-N4-C5-C6 -154°; C8-C9-S10-H21 85°	9.85
5	C1-C2-N4-C5 -7°; C2-N4-C5-C6 -20°; C8-C9-S10-H21 -65°	11.52

### CC(=O)NC1=CCC[C@@H]1c1ccc(C)cc1

conformer	shape	relative energy (kJ/mol)
1	C1-C2-N4-C5 180°; C2-N4-C5-C6 -1°; C8-C9-C10-C11 113°	0.00
2	C1-C2-N4-C5 173°; C2-N4-C5-C6 2°; C8-C9-C10-C11 111°	4.17
3	C1-C2-N4-C5 180°; C2-N4-C5-C6 -1°; C8-C9-C10-C11 112°	4.29
4	C1-C2-N4-C5 -180°; C2-N4-C5-C6 -160°; C8-C9-C10-C11 121°	10.03
5	C1-C2-N4-C5 -5°; C2-N4-C5-C6 -13°; C8-C9-C10-C11 117°	10.78

### CC(=O)NC1=CCC[C@@H]1c1ccccc1

conformer	shape	relative energy (kJ/mol)
1	C1-C2-N4-C5 175°; C2-N4-C5-C6 2°; C8-C9-C10-C11 116°	0.00
2	C1-C2-N4-C5 -174°; C2-N4-C5-C6 -158°; C8-C9-C10-C11 -52°	8.82
3	C1-C2-N4-C5 -179°; C2-N4-C5-C6 -160°; C8-C9-C10-C11 121°	9.38
4	C1-C2-N4-C5 -5°; C2-N4-C5-C6 -15°; C8-C9-C10-C11 113°	11.13